Bonds broken and formed, computed (gas phase, 298.15 K, bond dissociation enthalpies in kcal/mol, ±0.6 kcal/mol)

CC(=O)Nc1c[nH]c(CO)n1 + hydrogen fluoride, F -> fluoromethane, CF + O=CNc1c[nH]c(CO)n1; broken C-C in CC(=O)Nc1c[nH]c(CO)n1 89.3, F-H in hydrogen fluoride, F 136.3; formed C-F in fluoromethane, CF 110.3, C-H in O=CNc1c[nH]c(CO)n1 95.2; ΔH 225.6 - 205.5 = 20.1 kcal/mol

FC(F)(F)c1nc(CCc2cnccn2)ns1 + chloromethane, CCl -> CCc1nsc(C(F)(F)F)n1 + ClCc1cnccn1; broken C-C in FC(F)(F)c1nc(CCc2cnccn2)ns1 70.7, C-Cl in chloromethane, CCl 83.6; formed C-C in CCc1nsc(C(F)(F)F)n1 81.1, C-Cl in ClCc1cnccn1 71.1; ΔH 154.3 - 152.2 = 2.1 kcal/mol

CCC(C)CCc1ccccc1 + bromine, BrBr -> CC(Br)C(C)CCc1ccccc1 + hydrogen bromide, Br; broken C-H in CCC(C)CCc1ccccc1 97.7, Br-Br in bromine, BrBr 46.0; formed C-Br in CC(Br)C(C)CCc1ccccc1 70.8, H-Br in hydrogen bromide, Br 87.2; ΔH 143.7 - 158.0 = -14.3 kcal/mol

C#CC1C2CCCC12 + chlorine, ClCl -> hydrogen chloride, Cl + C#CC1(Cl)C2CCCC21; broken H-C in C#CC1C2CCCC12 98.1, Cl-Cl in chlorine, ClCl 57.8; formed H-Cl in hydrogen chloride, Cl 103.0, C-Cl in C#CC1(Cl)C2CCCC21 78.4; ΔH 155.9 - 181.4 = -25.5 kcal/mol